# Dissociation curves (computed, gas phase, molecules kept rigid in the shapes that they have in contact, zero with the same shapes far apart, ±0.4 kJ/mol)

## OC[C@@H]1C[N@@]1[SiH3] and C=C (ethylene), O···C

distance (Å): interaction energy (kJ/mol)
- 2.98: -4.3
- 3.18: -9.2
- 3.38: -10.4
- 3.58: -9.8
- 3.78: -8.6
- 4.08: -6.5
- 4.38: -4.7
- 4.88: -2.7
- 5.38: -1.6
- 6.38: -0.6
- 7.38: -0.2
- 9.38: 0.0

## C[C@@H]1O[C@@H]1N and Nc1ccccc1 (aniline), C···N

- 2.81: -16.2
- 3.01: -27.7
- 3.21: -30.4
- 3.41: -28.9
- 3.61: -25.7
- 3.91: -20.2
- 4.21: -15.4
- 4.71: -9.7
- 5.21: -6.1
- 6.21: -2.7
- 7.21: -1.3
- 9.21: -0.5

## CC(=O)O (acetic acid) and COC (dimethyl ether), H···O

- 1.33: -5.7
- 1.53: -35.2
- 1.73: -41.2
- 1.93: -38.2
- 2.13: -32.3
- 2.43: -23.5
- 2.73: -16.6
- 3.23: -9.4
- 3.73: -5.5
- 4.73: -2.1
- 5.73: -0.9
- 7.73: -0.3

## C1CO1 (ethylene oxide) and CF (fluoromethane), O···C

- 2.89: -4.6
- 3.09: -12.8
- 3.29: -14.6
- 3.49: -13.6
- 3.69: -11.8
- 3.99: -9.0
- 4.29: -6.7
- 4.79: -4.2
- 5.29: -2.7
- 6.29: -1.3
- 7.29: -0.8
- 9.29: -0.3